Calculated reaction enthalpies from bond strengths (isolated molecules, 298.15 K, bond dissociation enthalpies in kJ/mol, from a machine-learned potential, ±2 kJ/mol)

COCCc1cccc(CN)c1 + hydrogen peroxide, OO → NCc1cccc(CO)c1 + COCO; broken C-C in COCCc1cccc(CN)c1 312.5, O-O in hydrogen peroxide, OO 209.5; formed C-O in NCc1cccc(CO)c1 340.1, C-O in COCO 408.7; ΔH 522.0 - 748.8 = -226.8 kJ/mol

O=C(O)CC1C=C1OC(F)(F)F + hydrogen sulfide, S → O=C(O)CS + FC(F)(F)OC1=CC1; broken C-C in O=C(O)CC1C=C1OC(F)(F)F 340.7, S-H in hydrogen sulfide, S 380.5; formed C-S in O=C(O)CS 287.3, C-H in FC(F)(F)OC1=CC1 397.1; ΔH 721.2 - 684.4 = 36.8 kJ/mol

COC(=O)COC(=O)C(O)S + chloromethane, CCl → methanol, CO + COC(=O)COC(=O)C(S)Cl; broken O-C in COC(=O)COC(=O)C(O)S 335.8, C-Cl in chloromethane, CCl 349.7; formed O-C in methanol, CO 384.1, C-Cl in COC(=O)COC(=O)C(S)Cl 264.2; ΔH 685.5 - 648.3 = 37.2 kJ/mol